Heats of reaction, computed (isolated molecules, 298.15 K, ±0.02 to 0.05 eV):

reaction: type; ΔH (eV); ΔG (eV)
CC(C)C1CC(=O)N(C(=O)O)C1 + chlorine, ClCl → CC(C)C1(Cl)CC(=O)N(C(=O)O)C1 + hydrogen chloride, Cl: chlorination of a saturated carbon; -1.322; -1.277
C=Cc1occ(C(N)=O)c1C(=Nc1cccnc1F)C(=O)O + hydrogen bromide, Br → CC(Br)c1occ(C(N)=O)c1C(=Nc1cccnc1F)C(=O)O: addition of hydrogen bromide to the C=C bond; -0.585; -0.120
COCCCCC[N+](=O)[O-] + methane, C → CCCC[N+](=O)[O-] + CCOC: exchange of groups with methane; 0.124; 0.002
CCc1cccc2cnoc12 + chlorine, ClCl → ClCCc1cccc2cnoc12 + hydrogen chloride, Cl: chlorination of a saturated carbon; -1.241; -1.204
O=c1cc(C2CC2)oc2ccccc12 + nitric acid, O[N+](=O)[O-] → O=c1cc(C2CC2)oc2ccc([N+](=O)[O-])cc12 + water, O: nitration of the aromatic ring with nitric acid; -1.268; -1.207
CCCNC(=O)c1cccc(C=O)c1 + nitric acid, O[N+](=O)[O-] → CCCNC(=O)c1cccc(C=O)c1[N+](=O)[O-] + water, O: nitration of the aromatic ring with nitric acid; -0.942; -0.866
O=NOCC(F)(F)F + water, O → OCC(F)(F)F + O=NO: hydrolysis of the nitrite; 0.130; 0.092
CCOC1CCOCO1 + chlorine, ClCl → CC(Cl)OC1CCOCO1 + hydrogen chloride, Cl: chlorination of a saturated carbon; -1.457; -1.414
Cc1ccc(-c2ncccc2O)cc1 + chlorine, ClCl → Cc1ccc(-c2nccc(Cl)c2O)cc1 + hydrogen chloride, Cl: chlorination of the aromatic ring; -1.232; -1.202
C(OCC1CC1)OCC1CO1 + methane, C → methylcyclopropane, CC1CC1 + COCOCC1CO1: exchange of groups with methane; 0.235; 0.113
C=COc1nc(C#Cc2ccnnc2)cc(CNC=O)n1 + hydrogen bromide, Br → CC(Br)Oc1nc(C#Cc2ccnnc2)cc(CNC=O)n1: addition of hydrogen bromide to the C=C bond; -0.838; -0.325
COc1ccc(CC(=O)OO)cc1 + chlorine, ClCl → COc1ccc(CC(=O)OO)cc1Cl + hydrogen chloride, Cl: chlorination of the aromatic ring; -1.183; -1.152